Calculated deprotonation enthalpies of O=CCCCF (isolated molecules, 298.15 K, from a machine-learned potential, ±0.4 kcal/mol):

| ion formed | atom | deprotonation enthalpy (kcal/mol) |
| --- | --- | --- |
| O=C[CH-]CCF | C | 358.2 |